Calculated reaction enthalpies from bond strengths (isolated molecules, 298.15 K, bond dissociation enthalpies in kJ/mol, ±2 kJ/mol)

Nc1ccc2cc(C3CC3)oc2c1 + Cl (hydrogen chloride) -> Nc1cc2oc(C3CC3)cc2cc1Cl + [H][H] (hydrogen)
Broken: C-H in Nc1ccc2cc(C3CC3)oc2c1 475.5, Cl-H in Cl (hydrogen chloride) 431.1
Formed: C-Cl in Nc1cc2oc(C3CC3)cc2cc1Cl 412.4, H-H in [H][H] (hydrogen) 435.4
ΔH = 906.6 - 847.8 = 58.8 kJ/mol